Geometry (calculated, gas phase, Å, at the energy minimum):

CS[C@]1(N)S[C@](OC(F)(F)F)(P(C)C)[C@H]2CC[C@H]2[C@@H]1S(N)(=O)=O, C11H20F3N2O3PS3

43
CS[C@]1(N)S[C@](OC(F)(F)F)(P(C)C)[C@H]2CC[C@H]2[C@@H]1S(N)(=O)=O
C -2.5685 -0.2262 2.9346
S -2.5676 -0.6639 1.1907
C -0.8366 -1.2070 0.9992
N -0.5635 -2.2529 1.9580
S 0.3879 0.0878 1.5247
C 0.8612 0.9391 0.0040
O 1.8359 0.1540 -0.7637
C 3.1230 0.0264 -0.4227
F 3.8221 1.1563 -0.5777
F 3.6511 -0.8862 -1.2292
F 3.3191 -0.3742 0.8342
P 1.4783 2.7065 0.3267
C -0.0569 3.4431 1.0157
C 2.4038 2.5399 1.9061
C -0.3338 1.0234 -0.9363
C -0.0053 1.3288 -2.4217
C -0.2256 -0.1640 -2.7642
C -0.9048 -0.3443 -1.3864
C -0.5988 -1.5375 -0.4957
S -1.5330 -2.9655 -1.0877
N -0.6912 -3.3391 -2.4496
O -2.8330 -2.5415 -1.4970
O -1.3594 -4.0476 -0.1668
H -3.5907 0.0657 3.1639
H -2.2795 -1.0785 3.5407
H -1.8995 0.6114 3.1192
H 0.4046 -2.5441 1.8907
H -1.1524 -3.0541 1.7642
H 0.2442 4.3556 1.5320
H -0.7441 3.7237 0.2208
H -0.5578 2.7833 1.7244
H 3.3251 1.9817 1.7661
H 2.6687 3.5519 2.2136
H 1.8133 2.0785 2.6973
H -1.0785 1.6571 -0.4635
H -0.7586 1.9771 -2.8646
H 0.9814 1.7375 -2.6212
H -0.8440 -0.3825 -3.6320
H 0.7092 -0.7123 -2.8380
H -1.9859 -0.2522 -1.4786
H 0.4417 -1.8511 -0.5961
H -1.2766 -3.2739 -3.2694
H -0.2250 -4.2305 -2.3648

Rotational constants (GHz): 0.294, 0.170, 0.145

CS[C@]1(N)S[C@](OC(F)(F)F)(P(C)C)[C@H]2CC[C@@H]2[C@H]1S(N)(=O)=O, C11H20F3N2O3PS3

43
CS[C@]1(N)S[C@](OC(F)(F)F)(P(C)C)[C@H]2CC[C@@H]2[C@H]1S(N)(=O)=O
C -1.2818 1.4138 3.0699
S 0.5146 1.4294 2.8910
C 0.8268 0.4441 1.3653
N 2.2395 0.3558 1.1409
S 0.1097 1.5097 0.0359
C 0.1386 0.4782 -1.4788
O 1.4733 0.1602 -1.9379
C 2.3009 1.0608 -2.4794
F 3.4764 0.4737 -2.6351
F 2.4780 2.1549 -1.7358
F 1.8962 1.4848 -3.6849
P -0.9270 1.2105 -2.8587
C -2.5830 1.1083 -2.0679
C -0.6627 3.0204 -2.6694
C -0.4128 -0.8668 -1.0536
C -0.4041 -2.1808 -1.8588
C -0.2561 -2.8997 -0.4881
C 0.3775 -1.5953 0.0379
C 0.1743 -0.9587 1.3999
S 0.7627 -2.0521 2.7044
N -0.0471 -1.5311 4.0380
O 2.1728 -1.8718 2.8750
O 0.2322 -3.3494 2.4275
H -1.6356 0.4330 3.3782
H -1.5108 2.1396 3.8474
H -1.7565 1.7264 2.1432
H 2.6396 1.2751 1.0157
H 2.7056 -0.1522 1.8831
H -2.9685 0.0918 -2.1104
H -3.2470 1.7384 -2.6609
H -2.5856 1.4650 -1.0380
H -1.3283 3.5104 -3.3803
H 0.3580 3.2917 -2.9249
H -0.8947 3.3821 -1.6681
H -1.4224 -0.7010 -0.6749
H 0.5042 -2.2714 -2.4508
H -1.2733 -2.4050 -2.4722
H -1.2277 -3.0858 -0.0319
H 0.3463 -3.8003 -0.4339
H 1.4367 -1.5814 -0.2148
H -0.8924 -0.8594 1.6071
H -0.3400 -2.3339 4.5792
H 0.4936 -0.8621 4.5701

Rotational constants (GHz): 0.314, 0.147, 0.144

CS[C@]1(N)S[C@](OC(F)(F)F)(P(C)C)[C@@H]2CC[C@@H]2[C@H]1S(N)(=O)=O, C11H20F3N2O3PS3

43
CS[C@]1(N)S[C@](OC(F)(F)F)(P(C)C)[C@@H]2CC[C@@H]2[C@H]1S(N)(=O)=O
C -3.2570 1.6529 -0.4007
S -2.0673 2.3948 -1.5349
C -0.4977 1.4935 -1.1931
N 0.5252 1.9914 -2.0754
S -0.8864 -0.2417 -1.6471
C 0.2558 -1.2496 -0.5909
O 0.4662 -2.5049 -1.2828
C 1.4313 -2.6727 -2.2060
F 1.2168 -3.8455 -2.7834
F 1.4440 -1.7376 -3.1514
F 2.6554 -2.7065 -1.6676
P -0.8015 -1.6773 0.9130
C 0.1233 -3.0382 1.7348
C -2.0774 -2.7156 0.0996
C 1.5372 -0.4620 -0.3665
C 2.4519 -0.8960 0.8062
C 1.8324 0.2208 1.6804
C 1.3406 0.8836 0.3781
C -0.0218 1.5616 0.2690
S 0.1816 3.2224 0.9276
N -1.3420 3.7182 1.2820
O 0.8390 3.0849 2.1891
O 0.7488 4.0507 -0.0947
H -4.2239 2.0777 -0.6638
H -3.2857 0.5756 -0.5409
H -3.0209 1.9023 0.6305
H 0.2619 1.8407 -3.0397
H 0.6971 2.9764 -1.9039
H -0.6068 -3.6041 2.3146
H 0.5914 -3.7094 1.0154
H 0.8688 -2.6514 2.4246
H -1.6408 -3.5418 -0.4585
H -2.6970 -2.1144 -0.5610
H -2.7099 -3.1134 0.8932
H 2.0225 -0.3367 -1.3298
H 2.3873 -1.9247 1.1445
H 3.4890 -0.6784 0.5580
H 2.4981 0.8108 2.3024
H 1.0030 -0.1377 2.2893
H 2.1017 1.5648 -0.0010
H -0.7525 1.0834 0.9214
H -1.7399 4.2745 0.5376
H -1.3418 4.1786 2.1820

Rotational constants (GHz): 0.323, 0.151, 0.144

CS[C@]1(/N=C/[C@]23CCCN[C@H]2CCCCO3)CCc2cscc2N1, C18H27N3OS2

51
CS[C@]1(/N=C/[C@]23CCCN[C@H]2CCCCO3)CCc2cscc2N1
C -1.8348 -3.2944 -0.4633
S -0.1766 -3.7926 0.0407
C 0.8239 -2.3611 -0.4992
N 0.0317 -1.1512 -0.2736
C 0.3454 -0.3770 0.6774
C -0.4042 0.9001 0.9885
C -0.6005 1.0194 2.4974
C -1.6652 0.0703 3.0270
C -2.9537 0.2946 2.2584
N -2.6825 0.0520 0.8476
C -1.7410 0.9910 0.2337
C -2.2443 2.4388 0.1085
C -1.7020 3.1415 -1.1366
C -0.2114 3.4596 -1.0929
C 0.6608 2.2814 -0.6997
O 0.4789 1.9784 0.6801
C 1.1496 -2.4284 -1.9906
C 2.0339 -1.2515 -2.4002
C 3.1801 -1.1136 -1.4404
C 4.3457 -0.4274 -1.6328
S 5.3694 -0.4888 -0.2665
C 4.2499 -1.4498 0.6059
C 3.1329 -1.7118 -0.1419
N 2.0535 -2.5131 0.2413
H -2.1462 -2.3915 0.0549
H -1.8848 -3.1460 -1.5397
H -2.4790 -4.1294 -0.1933
H 1.2187 -0.5457 1.3161
H 0.3647 0.8583 2.9809
H -0.8884 2.0518 2.7055
H -1.8183 0.2404 4.0930
H -1.3547 -0.9685 2.8937
H -3.3254 1.3105 2.4603
H -3.7231 -0.4074 2.5791
H -3.5429 0.0645 0.3163
H -1.5742 0.6057 -0.7746
H -2.0077 3.0233 1.0000
H -3.3346 2.4008 0.0352
H -1.9080 2.5064 -2.0040
H -2.2541 4.0694 -1.2956
H 0.1108 3.8281 -2.0701
H -0.0227 4.2569 -0.3708
H 1.7147 2.5316 -0.8206
H 0.4548 1.4044 -1.3198
H 1.6562 -3.3751 -2.1738
H 0.2168 -2.4174 -2.5519
H 1.4362 -0.3373 -2.3946
H 2.3980 -1.3900 -3.4183
H 4.6486 0.1145 -2.5137
H 4.4758 -1.7880 1.6031
H 1.9293 -2.6364 1.2339

Rotational constants (GHz): 0.280, 0.169, 0.133

CS[C@]1(/N=C/[C@]23CCCN[C@@H]2CCCCO3)CCc2cscc2N1, C18H27N3OS2

51
CS[C@]1(/N=C/[C@]23CCCN[C@@H]2CCCCO3)CCc2cscc2N1
C 2.3602 -1.5743 -3.9357
S 1.6566 -0.1710 -3.0485
C 1.0868 -0.9821 -1.5194
N 0.6925 0.1633 -0.6838
C -0.5457 0.4112 -0.5499
C -1.0634 1.6213 0.1768
C -1.2832 2.7278 -0.8723
C -0.0022 3.3929 -1.3436
C 0.7629 3.9088 -0.1340
N 1.0397 2.8582 0.8336
C -0.1498 2.1550 1.3080
C 0.3549 1.1436 2.3464
C -0.5339 -0.0387 2.7269
C -2.0254 0.2562 2.8051
C -2.6789 0.2548 1.4364
O -2.3966 1.3906 0.6340
C 2.2040 -1.7186 -0.7823
C 1.6925 -2.2706 0.5485
C 0.3635 -2.9458 0.3649
C -0.2720 -3.7733 1.2473
S -1.8070 -4.2689 0.6848
C -1.6351 -3.3693 -0.7644
C -0.4291 -2.7216 -0.8040
N 0.0609 -1.9420 -1.8599
H 1.6761 -2.4183 -3.9018
H 3.3299 -1.8542 -3.5328
H 2.4841 -1.2518 -4.9668
H -1.3245 -0.2004 -1.0175
H -1.8531 2.3038 -1.7015
H -1.9287 3.4653 -0.3884
H 0.6216 2.6813 -1.8901
H -0.2422 4.2087 -2.0284
H 1.7113 4.3570 -0.4300
H 0.1781 4.6858 0.3674
H 1.6426 2.1676 0.3994
H -0.7818 2.8950 1.8115
H 1.3095 0.7539 1.9869
H 0.5892 1.7266 3.2382
H -0.1822 -0.4205 3.6873
H -0.4006 -0.8561 2.0131
H -2.2218 1.2069 3.3070
H -2.5168 -0.5247 3.3908
H -2.4047 -0.6699 0.9121
H -3.7634 0.2690 1.5350
H 3.0252 -1.0241 -0.6173
H 2.5522 -2.5330 -1.4169
H 1.5860 -1.4442 1.2544
H 2.4214 -2.9618 0.9720
H 0.0876 -4.1062 2.2071
H -2.4086 -3.3801 -1.5139
H -0.6386 -1.5828 -2.4915

Rotational constants (GHz): 0.266, 0.205, 0.143

CS[C@]1(/N=C/[C@@]23CCCN[C@@H]2CCCCO3)CCc2cscc2N1, C18H27N3OS2

51
CS[C@]1(/N=C/[C@@]23CCCN[C@@H]2CCCCO3)CCc2cscc2N1
C -1.3473 -2.9741 1.4480
S -1.7085 -2.6686 -0.2909
C -1.8666 -0.8290 -0.3316
N -0.6448 -0.3034 0.2450
C 0.0374 0.5585 -0.3870
C 1.2759 1.1833 0.2074
C 0.8415 2.5162 0.8315
C 1.9975 3.2108 1.5376
C 2.6166 2.2667 2.5597
N 3.0322 0.9934 1.9795
C 1.9432 0.3084 1.2912
C 2.4187 -1.0595 0.8006
C 3.7708 -1.0878 0.0854
C 3.9369 -0.1234 -1.1044
C 2.6550 0.4775 -1.6525
O 2.1629 1.5425 -0.8471
C -3.0264 -0.3150 0.5201
C -4.3702 -0.8875 0.0910
C -4.5167 -0.7654 -1.3957
C -5.6703 -0.8218 -2.1252
S -5.3811 -0.7077 -3.8048
C -3.6908 -0.5682 -3.5667
C -3.3729 -0.6100 -2.2360
N -2.0773 -0.4584 -1.7110
H -0.5067 -2.3632 1.7652
H -1.0876 -4.0274 1.5264
H -2.2154 -2.7781 2.0736
H -0.2576 0.9494 -1.3648
H 0.4214 3.1454 0.0449
H 0.0457 2.3014 1.5494
H 1.6426 4.1212 2.0245
H 2.7515 3.5005 0.8039
H 3.4822 2.7233 3.0395
H 1.8887 2.0476 3.3463
H 3.7728 1.1759 1.3116
H 1.1591 0.1316 2.0324
H 2.5012 -1.7083 1.6743
H 1.6453 -1.4960 0.1678
H 3.9256 -2.1108 -0.2602
H 4.5580 -0.8994 0.8153
H 4.4417 -0.6407 -1.9228
H 4.5825 0.7155 -0.8356
H 1.8851 -0.2897 -1.7894
H 2.8511 0.9251 -2.6263
H -3.0241 0.7729 0.4125
H -2.8117 -0.5420 1.5628
H -4.4225 -1.9398 0.3774
H -5.1777 -0.3656 0.6043
H -6.6746 -0.9426 -1.7543
H -3.0255 -0.4410 -4.4039
H -1.3665 -0.8429 -2.3186

Rotational constants (GHz): 0.404, 0.107, 0.105